# Conformers (calculated, isolated molecules, atoms numbered as in the SMILES, hydrogens last, from a machine-learned potential, ±0.1 kcal/mol)

## C/C=C\C=C\c1ccc(OC)cc1

| conformer | shape | relative energy (kcal/mol) |
| --- | --- | --- |
| 1 | C2-C3-C4-C5 179°; C4-C5-C6-C7 -2°; C8-C9-O10-C11 179° | 0.00 |
| 2 | C2-C3-C4-C5 178°; C4-C5-C6-C7 168°; C8-C9-O10-C11 -2° | 0.07 |
| 3 | C2-C3-C4-C5 180°; C4-C5-C6-C7 176°; C8-C9-O10-C11 -179° | 0.21 |
| 4 | C2-C3-C4-C5 178°; C4-C5-C6-C7 -13°; C8-C9-O10-C11 0° | 0.26 |
| 5 | C2-C3-C4-C5 36°; C4-C5-C6-C7 -169°; C8-C9-O10-C11 1° | 3.21 |

## COC(=O)C[C@@H](C)OC(=O)Cc1ccco1

| conformer | shape | relative energy (kcal/mol) |
| --- | --- | --- |
| 1 | C1-O2-C3-O4 -2°; O2-C3-C5-C6 -43°; C3-C5-C6-C7 -175°; C5-C6-O8-C9 145°; C6-O8-C9-O10 6° | 0.00 |
| 2 | C1-O2-C3-O4 -7°; O2-C3-C5-C6 -75°; C3-C5-C6-C7 174°; C5-C6-O8-C9 90°; C6-O8-C9-O10 -1° | 0.60 |
| 3 | C1-O2-C3-O4 6°; O2-C3-C5-C6 87°; C3-C5-C6-C7 173°; C5-C6-O8-C9 92°; C6-O8-C9-O10 3° | 0.75 |
| 4 | C1-O2-C3-O4 1°; O2-C3-C5-C6 -174°; C3-C5-C6-C7 71°; C5-C6-O8-C9 78°; C6-O8-C9-O10 -2° | 1.16 |
| 5 | C1-O2-C3-O4 -7°; O2-C3-C5-C6 -84°; C3-C5-C6-C7 -179°; C5-C6-O8-C9 93°; C6-O8-C9-O10 2° | 1.25 |

## CC(C)c1cc(S)ccn1

| conformer | shape | relative energy (kcal/mol) |
| --- | --- | --- |
| 1 | C1-C2-C4-C5 120°; C5-C6-S7-H19 0° | 0.00 |
| 2 | C1-C2-C4-C5 118°; C5-C6-S7-H19 -180° | 0.00 |
| 3 | C1-C2-C4-C5 65°; C5-C6-S7-H19 -180° | 0.86 |
| 4 | C1-C2-C4-C5 66°; C5-C6-S7-H19 0° | 0.87 |

## C=C[C@@H]1C[C@@H]2C[C@@H]3CCSC[C@H]3O[C@@]21NC(C)=O

| conformer | shape | relative energy (kcal/mol) |
| --- | --- | --- |
| 1 | C1-C2-C3-C4 -129°; O13-C14-N15-C16 80°; C14-N15-C16-C17 -174° | 0.00 |
| 2 | C1-C2-C3-C4 -128°; O13-C14-N15-C16 95°; C14-N15-C16-C17 -177° | 0.09 |
| 3 | C1-C2-C3-C4 -137°; O13-C14-N15-C16 67°; C14-N15-C16-C17 -172° | 0.16 |
| 4 | C1-C2-C3-C4 -15°; O13-C14-N15-C16 -178°; C14-N15-C16-C17 171° | 0.58 |
| 5 | C1-C2-C3-C4 -121°; O13-C14-N15-C16 -55°; C14-N15-C16-C17 -1° | 1.26 |

## C=C[C@@H]1C[C@@H]2C[C@H]3CCSC[C@@H]3O[C@]21NC(C)=O

| conformer | shape | relative energy (kcal/mol) |
| --- | --- | --- |
| 1 | C1-C2-C3-C4 -124°; O13-C14-N15-C16 48°; C14-N15-C16-C17 8° | 0.00 |
| 2 | C1-C2-C3-C4 6°; O13-C14-N15-C16 57°; C14-N15-C16-C17 0° | 0.85 |
| 3 | C1-C2-C3-C4 -134°; O13-C14-N15-C16 -155°; C14-N15-C16-C17 -176° | 1.25 |

## COC(=O)C[C@@H](N)CSC

| conformer | shape | relative energy (kcal/mol) |
| --- | --- | --- |
| 1 | C1-O2-C3-O4 0°; O2-C3-C5-C6 -175°; C3-C5-C6-N7 64°; C5-C6-N7-H17 -73°; C5-C6-C8-S9 180° | 0.00 |
| 2 | C1-O2-C3-O4 -1°; O2-C3-C5-C6 167°; C3-C5-C6-N7 173°; C5-C6-N7-H17 -173°; C5-C6-C8-S9 -61° | 1.58 |
| 3 | C1-O2-C3-O4 0°; O2-C3-C5-C6 179°; C3-C5-C6-N7 64°; C5-C6-N7-H17 178°; C5-C6-C8-S9 -54°; hydrogen bond N7-H···O4 2.26 Å | 1.77 |
| 4 | C1-O2-C3-O4 3°; O2-C3-C5-C6 61°; C3-C5-C6-N7 52°; C5-C6-N7-H17 174°; C5-C6-C8-S9 179° | 1.97 |
| 5 | C1-O2-C3-O4 1°; O2-C3-C5-C6 -176°; C3-C5-C6-N7 -62°; C5-C6-N7-H17 -174°; C5-C6-C8-S9 177°; hydrogen bond N7-H···O4 2.28 Å | 2.00 |